**Geometry, calculated (gas phase, Å, at the energy minimum)**

16
C5H7F3O
H -1.9231 0.6382 -1.9357
C 0.1170 0.2261 -1.3358
H -0.8540 0.2216 -3.2707
F 1.7658 0.0684 3.2748
C 0.7028 -0.1527 2.5271
C -0.2025 -0.0785 0.1169
H 0.4605 1.2572 -1.4171
C -1.0909 -0.0004 -2.2321
H -0.5375 -1.1122 0.2424
H 0.9508 -0.3979 -1.6569
F -0.2953 0.6205 2.9715
C 0.9701 0.1336 1.0315
O 2.0640 0.4969 0.6919
H -1.4303 -1.0350 -2.1798
F 0.3284 -1.4275 2.6897
H -1.0259 0.5416 0.4822
SMILES: CCCC(=O)C(F)(F)F

20
C8H10O2
C -2.0346 -0.4967 -2.7563
H 0.7040 0.0043 3.4823
C 0.8639 0.1984 1.3293
C 1.2946 0.2564 2.6203
H 3.8113 1.2159 0.7335
C -1.9384 -0.5576 -1.2391
O 1.8627 0.5858 0.4810
H -1.8473 0.5139 -3.1207
C 2.6444 0.7073 2.5705
O -1.3298 -0.5510 1.4879
H 0.2192 -0.7581 -1.1838
H 3.3131 0.8755 3.3952
H -2.1495 -1.5669 -0.8859
C 2.9308 0.8887 1.2546
H -0.3308 0.8853 -1.0662
C -0.5665 -0.1342 -0.7479
H -1.3019 -1.1567 -3.2214
H -2.6942 0.0834 -0.7853
H -3.0222 -0.7982 -3.1013
C -0.4291 -0.1953 0.7533
SMILES: CCCC(=O)c1ccco1